## Conformers (computed, gas phase, atoms numbered as in the SMILES, hydrogens last, from a machine-learned potential, ±0.4 kJ/mol)

### O/N=C\COC(F)(F)F

conformer,shape,relative energy (kJ/mol)
1,H10-O1-N2-C3 -180°; N2-C3-C4-O5 178°; C3-C4-O5-C6 172°; C4-O5-C6-F7 -64°,0.00
2,H10-O1-N2-C3 -180°; N2-C3-C4-O5 -177°; C3-C4-O5-C6 -93°; C4-O5-C6-F7 -64°,2.01
3,H10-O1-N2-C3 -180°; N2-C3-C4-O5 -85°; C3-C4-O5-C6 -90°; C4-O5-C6-F7 175°,11.18

13
O/N=C\COC(F)(F)F conformer 1, 0.00 kJ/mol
O -1.823 1.722 1.041
N -2.408 0.556 0.526
C -1.504 -0.219 0.075
C -0.045 0.090 0.102
O 0.616 -1.050 -0.461
C 1.929 -0.890 -0.671
F 2.188 0.061 -1.575
F 2.587 -0.548 0.442
F 2.420 -2.030 -1.115
H -2.582 2.220 1.349
H -1.842 -1.153 -0.351
H 0.168 0.984 -0.486
H 0.296 0.257 1.123

13
O/N=C\COC(F)(F)F conformer 2, 2.01 kJ/mol
O 2.566 -0.639 -0.505
N 2.189 -0.145 0.754
C 0.994 0.291 0.707
C 0.146 0.279 -0.526
O -1.119 0.906 -0.277
C -2.101 0.075 0.096
F -2.411 -0.810 -0.857
F -1.782 -0.637 1.185
F -3.173 0.793 0.363
H 3.465 -0.938 -0.353
H 0.599 0.698 1.627
H 0.011 -0.735 -0.900
H 0.617 0.861 -1.314

13
O/N=C\COC(F)(F)F conformer 3, 11.18 kJ/mol
O -1.799 1.082 1.475
N -2.176 0.423 0.305
C -1.256 -0.352 -0.120
C 0.072 -0.560 0.547
O 1.024 0.445 0.143
C 1.744 0.135 -0.939
F 2.495 1.171 -1.254
F 2.546 -0.919 -0.737
F 0.980 -0.175 -1.996
H -2.575 1.611 1.672
H -1.497 -0.871 -1.036
H -0.023 -0.442 1.619
H 0.465 -1.548 0.322

### CN(C)[C@@H]1CNCC[C@@H]1COCC(F)(F)F

conformer,shape,relative energy (kJ/mol)
1,C1-N2-C4-C5 48°; C8-C9-C10-O11 174°; C9-C10-O11-C12 136°; C10-O11-C12-C13 82°; O11-C12-C13-F14 179°; N2 on C4 axial; C10 on C9 equatorial,0.00
2,C1-N2-C4-C5 42°; C8-C9-C10-O11 174°; C9-C10-O11-C12 164°; C10-O11-C12-C13 -175°; O11-C12-C13-F14 -60°; N2 on C4 axial; C10 on C9 equatorial,0.10
3,C1-N2-C4-C5 -172°; C8-C9-C10-O11 139°; C9-C10-O11-C12 165°; C10-O11-C12-C13 -177°; O11-C12-C13-F14 60°; N2 on C4 equatorial; C10 on C9 axial,2.39
4,C1-N2-C4-C5 -49°; C8-C9-C10-O11 -63°; C9-C10-O11-C12 -152°; C10-O11-C12-C13 -82°; O11-C12-C13-F14 -56°; N2 on C4 equatorial; C10 on C9 axial,3.19
5,C1-N2-C4-C5 -168°; C8-C9-C10-O11 -64°; C9-C10-O11-C12 -173°; C10-O11-C12-C13 89°; O11-C12-C13-F14 54°; N2 on C4 equatorial; C10 on C9 axial,5.08

### C[C@@H](NCc1cncnc1)[C@@H]1C[C@@H](C(=O)O)CCNN1

conformer,shape,relative energy (kJ/mol)
1,C1-C2-N3-C4 -54°; C2-N3-C4-C5 -67°; N3-C4-C5-C6 131°; C1-C2-C11-C12 69°; C12-C13-C14-O15 159°,0.00
2,C1-C2-N3-C4 -77°; C2-N3-C4-C5 -178°; N3-C4-C5-C6 123°; C1-C2-C11-C12 176°; C12-C13-C14-O15 -29°,6.23
3,C1-C2-N3-C4 -176°; C2-N3-C4-C5 173°; N3-C4-C5-C6 119°; C1-C2-C11-C12 70°; C12-C13-C14-O15 -29°,9.29
4,C1-C2-N3-C4 -141°; C2-N3-C4-C5 -53°; N3-C4-C5-C6 -78°; C1-C2-C11-C12 78°; C12-C13-C14-O15 148°,15.75
5,C1-C2-N3-C4 29°; C2-N3-C4-C5 176°; N3-C4-C5-C6 123°; C1-C2-C11-C12 -69°; C12-C13-C14-O15 6°,21.58

### C[C@@H](NCc1cncnc1)[C@@H]1C[C@H](C(=O)O)CCNN1

conformer,shape,relative energy (kJ/mol)
1,C1-C2-N3-C4 -160°; C2-N3-C4-C5 60°; N3-C4-C5-C6 -97°; C1-C2-C11-C12 66°; C12-C13-C14-O15 -101°,0.00
2,C1-C2-N3-C4 -166°; C2-N3-C4-C5 52°; N3-C4-C5-C6 -106°; C1-C2-C11-C12 64°; C12-C13-C14-O15 122°,1.57
3,C1-C2-N3-C4 -66°; C2-N3-C4-C5 -174°; N3-C4-C5-C6 56°; C1-C2-C11-C12 178°; C12-C13-C14-O15 120°,12.00
4,C1-C2-N3-C4 -74°; C2-N3-C4-C5 -73°; N3-C4-C5-C6 128°; C1-C2-C11-C12 177°; C12-C13-C14-O15 123°,12.00
5,C1-C2-N3-C4 -81°; C2-N3-C4-C5 175°; N3-C4-C5-C6 58°; C1-C2-C11-C12 65°; C12-C13-C14-O15 -19°,13.12

### C[C@@H](NCc1cncnc1)[C@H]1C[C@@H](C(=O)O)CCNN1

conformer,shape,relative energy (kJ/mol)
1,C1-C2-N3-C4 52°; C2-N3-C4-C5 175°; N3-C4-C5-C6 115°; C1-C2-C11-C12 61°; C12-C13-C14-O15 159°; hydrogen bond N20-H···N3 2.16 Å,0.00
2,C1-C2-N3-C4 54°; C2-N3-C4-C5 179°; N3-C4-C5-C6 -61°; C1-C2-C11-C12 62°; C12-C13-C14-O15 159°; hydrogen bond N20-H···N3 2.17 Å,0.17
3,C1-C2-N3-C4 -77°; C2-N3-C4-C5 -75°; N3-C4-C5-C6 138°; C1-C2-C11-C12 -71°; C12-C13-C14-O15 101°,3.91
4,C1-C2-N3-C4 -80°; C2-N3-C4-C5 -57°; N3-C4-C5-C6 126°; C1-C2-C11-C12 60°; C12-C13-C14-O15 127°,5.17
5,C1-C2-N3-C4 -67°; C2-N3-C4-C5 -68°; N3-C4-C5-C6 128°; C1-C2-C11-C12 168°; C12-C13-C14-O15 101°; hydrogen bond N20-H···O15 2.11 Å,5.61

### C[C@@H](NCc1cncnc1)[C@H]1C[C@H](C(=O)O)CCNN1

conformer,shape,relative energy (kJ/mol)
1,C1-C2-N3-C4 -81°; C2-N3-C4-C5 -61°; N3-C4-C5-C6 106°; C1-C2-C11-C12 52°; C12-C13-C14-O15 -160°,0.00
2,C1-C2-N3-C4 -78°; C2-N3-C4-C5 -180°; N3-C4-C5-C6 54°; C1-C2-C11-C12 163°; C12-C13-C14-O15 29°; hydrogen bond N19-H···N3 2.23 Å,5.02
3,C1-C2-N3-C4 38°; C2-N3-C4-C5 74°; N3-C4-C5-C6 57°; C1-C2-C11-C12 56°; C12-C13-C14-O15 -21°; hydrogen bond N20-H···N3 2.23 Å,5.60
4,C1-C2-N3-C4 -77°; C2-N3-C4-C5 178°; N3-C4-C5-C6 63°; C1-C2-C11-C12 162°; C12-C13-C14-O15 -149°; hydrogen bond N19-H···N3 2.22 Å,6.43
5,C1-C2-N3-C4 37°; C2-N3-C4-C5 72°; N3-C4-C5-C6 55°; C1-C2-C11-C12 57°; C12-C13-C14-O15 97°; hydrogen bond N20-H···N3 2.22 Å,9.21